Electron affinities of radicals (computed, isolated molecules, 298.15 K, from a machine-learned potential, ±0.5 kcal/mol)

radical	anion	electron affinity (kcal/mol)
[C]#CCCN(C)C=O	[C-]#CCCN(C)C=O	74.2
[C]#CCCN(C=O)Cc1ccco1	[C-]#CCCN(C=O)Cc1ccco1	79.3
[C]#CCN(C=O)CC(=O)O	[C-]#CCN(C=O)CC(=O)O	92.6
C#CCN([CH]C(=O)O)C=O	C#CCN(C=O)[CH-]C(=O)O	49.4
C#CCN(C=O)CC([O])=O	C#CCN(C=O)CC(=O)[O-]	93.7